Tautomeric equilibria (calculated, gas phase, 298.15 K, from a machine-learned potential, ±2 kJ/mol)

tautomer A,tautomer B,ΔH (A to B) (kJ/mol),ΔG (A to B) (kJ/mol)
CC(C)(C)C1CCc2[nH]nnc2C1,CC(C)(C)C1CCc2n[nH]nc2C1,-16.5,-16.3
CC(C)(C)C1CCc2[nH]nnc2C1,CC(C)(C)C1CCc2nn[nH]c2C1,-0.2,-0.1